## Enthalpies of isomers, computed (gas phase, 298.15 K, machine-learned potential, ±1 kJ/mol)

### C14H26N5O4P

isomer	relative enthalpy (kJ/mol)
CO[C@@]1(P(C)C)Cc2ncnnc2C[C@]1(NO)N(C)C[C@@H](O)CO	0.0
CO[C@@]1(P(C)C)Cc2ncnnc2C[C@]1(NO)N(C)C[C@H](O)CO	8.0
CO[C@@]1(P(C)C)Cc2ncnnc2C[C@@]1(NO)N(C)C[C@H](O)CO	12.7
CO[C@@]1(P(C)C)Cc2ncnnc2C[C@@]1(NO)N(C)C[C@@H](O)CO	17.3

### C6H11BFNO4

isomer	relative enthalpy (kJ/mol)
C/C(=N\O)[C@@]1(C)[C@@H](F)[C@]1(O)B(O)O	0.0
C/C(=N/O)[C@@]1(C)[C@@H](F)[C@@]1(O)B(O)O	0.0
C/C(=N/O)[C@@]1(C)[C@H](F)[C@@]1(O)B(O)O	6.9
C/C(=N/O)[C@@]1(C)[C@@H](F)[C@]1(O)B(O)O	9.3

### C11H18Si

isomer	relative enthalpy (kJ/mol)
C=C[C@H]1C=C[C@@H]([Si](C)(C)C)C=C1	0.0
C=C[C@H]1C=C[C@H]([Si](C)(C)C)C=C1	1.2